**Proton affinities of NC(=O)c1ccncn1 (computed, gas phase, 298.15 K, from a machine-learned potential, ±2 kJ/mol)**

ion formed,atom,proton affinity (kJ/mol)
NC(=O)c1ccnc[nH+]1,N,880.4
NC(=O)c1cc[nH+]cn1,N,877.4
NC(=[OH+])c1ccncn1,O,860.6